## Proton affinities, computed (gas phase, 298.15 K, machine-learned potential, ±2 kJ/mol)

### CC(=O)Nc1ccc(F)cc1

ion formed: atom; proton affinity (kJ/mol)
CC(=[OH+])Nc1ccc(F)cc1: O; 881

### C[Si](C)(C)n1cccn1

C[Si](C)(C)n1ccc[nH+]1: N; 947

### O=P(O)(O)OC=CCC1CC1

OP(O)(=[OH+])OC=CCC1CC1: O; 873
O=P(O)(O)[OH+]C=CCC1CC1: O; 783
O=P(O)([OH2+])OC=CCC1CC1: O; 715

### NCC=CC(=O)CS

[NH3+]CC=CC(=O)CS: N; 946
NCC=CC(=[OH+])CS: O; 882
NCC=CC(=O)C[SH2+]: S; 805

### CC(=O)CC(C)=O

CC(=O)CC(C)=[OH+]: O; 867

### C[Si](C)(C)c1cc(-c2cccs2)on1

C[Si](C)(C)c1cc(-c2cccs2)o[nH+]1: N; 925

### CC(=O)CCBc1ccc([N+](=O)[O-])cc1

CC(=[OH+])CCBc1ccc([N+](=O)[O-])cc1: O; 831

### CN(C)C1CC(Br)C(=O)O1

C[NH+](C)C1CC(Br)C(=O)O1: N; 916

### Cc1cccc(S(N)(=O)=O)c1

Cc1cccc(S(N)(=O)=[OH+])c1: O; 825

### CP(C)CC(=N)C(C)(C)C

C[PH+](C)CC(=N)C(C)(C)C: P; 993
CP(C)CC(=[NH2+])C(C)(C)C: N; 982

### C=CC(OC=N)S(C)(=O)=O

C=CC(OC=[NH2+])S(C)(=O)=O: N; 912